**Conformers (computed, isolated molecules, atoms numbered as in the SMILES, hydrogens last, ±0.004 eV)**

O=C(O)CC(=O)OC(=O)CC(F)(F)F:

| conformer | shape | relative energy (eV) |
| --- | --- | --- |
| 1 | O1-C2-O3-H15 1°; O1-C2-C4-C5 6°; C2-C4-C5-O6 133°; C4-C5-O7-C8 -26°; C5-O7-C8-O9 -25° | 0.000 |
| 2 | O1-C2-O3-H15 0°; O1-C2-C4-C5 4°; C2-C4-C5-O6 -103°; C4-C5-O7-C8 -158°; C5-O7-C8-O9 -143° | 0.036 |
| 3 | O1-C2-O3-H15 -1°; O1-C2-C4-C5 -22°; C2-C4-C5-O6 -131°; C4-C5-O7-C8 30°; C5-O7-C8-O9 24° | 0.056 |
| 4 | O1-C2-O3-H15 1°; O1-C2-C4-C5 -4°; C2-C4-C5-O6 128°; C4-C5-O7-C8 -20°; C5-O7-C8-O9 -13° | 0.076 |
| 5 | O1-C2-O3-H15 0°; O1-C2-C4-C5 -6°; C2-C4-C5-O6 98°; C4-C5-O7-C8 -173°; C5-O7-C8-O9 -133° | 0.103 |

NC(=O)C(=S)Cc1cccs1:

| conformer | shape | relative energy (eV) |
| --- | --- | --- |
| 1 | H12-N1-C2-O3 -6°; N1-C2-C4-S5 -14°; C2-C4-C6-C7 -79°; C4-C6-C7-C8 85° | 0.000 |
| 2 | H12-N1-C2-O3 175°; N1-C2-C4-S5 12°; C2-C4-C6-C7 81°; C4-C6-C7-C8 99° | 0.020 |